Molecules in contact, computed (isolated molecules, best geometry found, against the relaxed molecules far apart, machine-learned potential, ±0.1 kcal/mol)

pair	binding energy (kcal/mol)	closest contact
OCC/C=C/P with methanethiol (CS)	4.4	H···S 2.45 Å

21
OCC/C=C/P and CS, binding energy 4.4 kcal/mol
O 0.291 -2.572 -0.204
C -0.988 -1.977 -0.299
C -1.366 -1.211 0.965
C -0.443 -0.068 1.246
C -0.817 1.215 1.291
P 0.301 2.632 1.479
H 0.944 -1.913 -0.467
H -1.042 -1.311 -1.166
H -1.700 -2.786 -0.457
H -2.391 -0.845 0.870
H -1.337 -1.915 1.800
H 0.599 -0.322 1.417
H -1.860 1.463 1.115
H -0.103 3.046 2.769
H 1.422 1.909 1.945
C 1.253 1.227 -1.924
S 2.246 -0.276 -1.742
H 1.444 1.695 -2.884
H 1.572 1.903 -1.135
H 0.195 1.020 -1.798
H 1.780 -0.916 -2.819